Calculated conformers (gas phase, atoms numbered as in the SMILES, hydrogens last, from a machine-learned potential, ±0.1 kcal/mol):

CNCC[Si@@](C)(C/N=N/c1[nH]cnc1C(F)F)c1cnccn1

conformer: shape, relative energy (kcal/mol)
- 1: C1-N2-C3-C4 -179°; N2-C3-C4-Si5 -59°; C3-C4-Si5-C6 -28°; C4-Si5-C7-N8 -78°; Si5-C7-N8-N9 98°, 0.00
- 2: C1-N2-C3-C4 -77°; N2-C3-C4-Si5 -54°; C3-C4-Si5-C6 -36°; C4-Si5-C7-N8 66°; Si5-C7-N8-N9 -101°, 1.06
- 3: C1-N2-C3-C4 -77°; N2-C3-C4-Si5 -48°; C3-C4-Si5-C6 86°; C4-Si5-C7-N8 -178°; Si5-C7-N8-N9 102°, 1.12
- 4: C1-N2-C3-C4 73°; N2-C3-C4-Si5 50°; C3-C4-Si5-C6 -84°; C4-Si5-C7-N8 174°; Si5-C7-N8-N9 -102°, 3.56
- 5: C1-N2-C3-C4 -64°; N2-C3-C4-Si5 176°; C3-C4-Si5-C6 56°; C4-Si5-C7-N8 176°; Si5-C7-N8-N9 96°, 3.60

CNCCc1ccccc1Cl

- 1: C1-N2-C3-C4 -179°; N2-C3-C4-C5 63°; C3-C4-C5-C6 -96°, 0.00
- 2: C1-N2-C3-C4 64°; N2-C3-C4-C5 62°; C3-C4-C5-C6 -97°, 0.92

CNCCc1ncc(C)[nH]1

- 1: C1-N2-C3-C4 -179°; N2-C3-C4-C5 67°; C3-C4-C5-N6 141°; hydrogen bond N10-H···N2 2.18 Å, 0.00
- 2: C1-N2-C3-C4 -176°; N2-C3-C4-C5 -63°; C3-C4-C5-N6 -7°, 1.89
- 3: C1-N2-C3-C4 -176°; N2-C3-C4-C5 -58°; C3-C4-C5-N6 -83°, 2.29
- 4: C1-N2-C3-C4 -64°; N2-C3-C4-C5 -62°; C3-C4-C5-N6 67°, 3.13

CNCCc1ncc([P@@](C)CCO)[nH]1

- 1: C1-N2-C3-C4 -170°; N2-C3-C4-C5 68°; C3-C4-C5-N6 132°; C7-C8-P9-C10 130°; C8-P9-C11-C12 67°; hydrogen bond N14-H···N2 2.10 Å, 0.00
- 2: C1-N2-C3-C4 -178°; N2-C3-C4-C5 67°; C3-C4-C5-N6 142°; C7-C8-P9-C10 130°; C8-P9-C11-C12 77°; hydrogen bond N14-H···N2 2.13 Å, 0.95
- 3: C1-N2-C3-C4 -180°; N2-C3-C4-C5 66°; C3-C4-C5-N6 145°; C7-C8-P9-C10 137°; C8-P9-C11-C12 78°; hydrogen bond N14-H···N2 2.13 Å, 0.97
- 4: C1-N2-C3-C4 72°; N2-C3-C4-C5 62°; C3-C4-C5-N6 144°; C7-C8-P9-C10 -27°; C8-P9-C11-C12 74°; hydrogen bond N14-H···N2 2.11 Å, 1.87
- 5: C1-N2-C3-C4 -178°; N2-C3-C4-C5 -68°; C3-C4-C5-N6 13°; C7-C8-P9-C10 26°; C8-P9-C11-C12 98°; hydrogen bond N2-H···N6 2.25 Å; hydrogen bond N14-H···O13 2.00 Å, 1.88

CNCCc1nnsc1S(=O)(=O)c1nnc(OC)s1

- 1: C1-N2-C3-C4 174°; N2-C3-C4-C5 -64°; C3-C4-C5-N6 -59°; S8-C9-S10-O11 -4°; C9-S10-C13-N14 96°, 0.00
- 2: C1-N2-C3-C4 177°; N2-C3-C4-C5 56°; C3-C4-C5-N6 73°; S8-C9-S10-O11 -13°; C9-S10-C13-N14 70°, 0.89
- 3: C1-N2-C3-C4 84°; N2-C3-C4-C5 75°; C3-C4-C5-N6 86°; S8-C9-S10-O11 161°; C9-S10-C13-N14 36°, 1.07
- 4: C1-N2-C3-C4 -75°; N2-C3-C4-C5 -42°; C3-C4-C5-N6 112°; S8-C9-S10-O11 160°; C9-S10-C13-N14 -88°, 1.49
- 5: C1-N2-C3-C4 60°; N2-C3-C4-C5 169°; C3-C4-C5-N6 76°; S8-C9-S10-O11 126°; C9-S10-C13-N14 -94°, 2.11

CNCN(C(=O)[C@@H]1COc2nc[nH]c2[C@@H]1OC)c1cnc(F)cn1

- 1: C1-N2-C3-N4 -175°; N2-C3-N4-C5 79°; C3-N4-C5-O6 12°; N4-C5-C7-C8 -175°; C14-C15-O16-C17 65°, 0.00
- 2: C1-N2-C3-N4 -179°; N2-C3-N4-C5 79°; C3-N4-C5-O6 5°; N4-C5-C7-C8 -164°; C14-C15-O16-C17 -52°, 0.38
- 3: C1-N2-C3-N4 -57°; N2-C3-N4-C5 104°; C3-N4-C5-O6 -1°; N4-C5-C7-C8 -164°; C14-C15-O16-C17 -53°, 0.51
- 4: C1-N2-C3-N4 -59°; N2-C3-N4-C5 -77°; C3-N4-C5-O6 13°; N4-C5-C7-C8 -178°; C14-C15-O16-C17 66°, 0.60
- 5: C1-N2-C3-N4 173°; N2-C3-N4-C5 -69°; C3-N4-C5-O6 159°; N4-C5-C7-C8 -69°; C14-C15-O16-C17 125°, 4.02